Reaction enthalpies from bond strengths, computed (gas phase, 298.15 K, bond dissociation enthalpies in kJ/mol, machine-learned potential, ±2 kJ/mol)

OCc1csc(O)n1 + hydrogen sulfide (S) -> OCS + Oc1nccs1; broken C-C in OCc1csc(O)n1 431.9, S-H in hydrogen sulfide (S) 380.5; formed C-S in OCS 304.6, C-H in Oc1nccs1 480.1; ΔH 812.4 - 784.7 = 27.7 kJ/mol